# Tautomers (calculated, gas phase, 298.15 K, machine-learned potential, ±0.018 eV)

| tautomer A | tautomer B | ΔH (A to B) (eV) | ΔG (A to B) (eV) |
| --- | --- | --- | --- |
| COCC(=O)C=C(O)S | COC=C(O)CC(O)=S | 0.431 | 0.422 |
| COCC(=O)C=C(O)S | COCC(=O)CC(=O)S | -0.104 | -0.122 |
| COCC(=O)C=C(O)S | COC=C(O)CC(=O)S | 0.196 | 0.173 |
| COCC(=O)C=C(O)S | COCC(=O)CC(O)=S | 0.097 | 0.096 |